Isomers, calculated (gas phase, 298.15 K, ±0.4 kcal/mol)

C8H12ClN3Si:

isomer: relative enthalpy (kcal/mol)
C[Si](C)(C)[C@@H]1c2ncnnc2[C@H]1Cl: 0.0
C[Si](C)(C)[C@@H]1c2ncnnc2[C@@H]1Cl: 0.2

C8H13Br:

Br[C@@H]1C[C@H]2CCC[C@@H]1C2: 0.0
CC(C)C1=CCC[C@@H]1Br: 10.6
C=C[C@H]1CC[C@H](Br)CC1: 11.8
C=C[C@@H]1CCC[C@H](Br)C1: 11.8
C=C[C@@H]1CCCC[C@H]1Br: 12.5
CC(C)[C@@H]1CCC=C1Br: 14.7
Br[C@@H]1CCC[C@@H]1C1CC1: 23.7
Br[C@@H]1CC[C@@H](C2CC2)C1: 23.9
C=C(Br)/C=C/C(C)(C)C: 25.9
CC(C)(C)/C=C/C=C\Br: 26.2
C=C[C@@H](Br)C[C@@H](C)C=C: 31.6
CC(C)[C@@H]1C[C@H]1/C=C\Br: 36.5

C7H10BrNO:

NC(=O)[C@@H]1CCC=C[C@H]1Br: 0.0
NC(=O)[C@@H]1C=CCC[C@H]1Br: 0.3
CC(C)(C)c1nc(Br)co1: 15.5
O=C1C[C@@H](Br)CN1C1CC1: 21.0
NC[C@@H](Br)Cc1ccco1: 22.4
C=C[C@@H](Br)N/C=C\C(C)=O: 27.6
C#CCC[C@@H](Br)NC(C)=O: 34.4
O=C(CC1CCC1)/N=C\Br: 36.2
CC(C)(C)c1cc(Br)no1: 39.0
O=C1C[C@@H](C2CC2)CN1Br: 40.5
C#CCC/N=C(\CBr)OC: 64.2
C=C[C@@H](N/C=C\Br)[C@@H]1CO1: 68.6